Bonds broken and formed, calculated (gas phase, 298.15 K, bond dissociation enthalpies in kJ/mol, machine-learned potential, ±3 kJ/mol)

COc1cccc(C=CCCc2ccccc2)c1 + chlorine (ClCl) → chloromethylbenzene (ClCc1ccccc1) + COc1cccc(C=CCCl)c1; broken C-C in COc1cccc(C=CCCc2ccccc2)c1 246, Cl-Cl in chlorine (ClCl) 242; formed C-Cl in chloromethylbenzene (ClCc1ccccc1) 300, C-Cl in COc1cccc(C=CCCl)c1 273; ΔH 488 - 573 = -85 kJ/mol

COc1cccc(C=CCO)c1 + hydrogen chloride (Cl) → COc1cccc(C=CC(O)Cl)c1 + hydrogen ([H][H]); broken C-H in COc1cccc(C=CCO)c1 320, Cl-H in hydrogen chloride (Cl) 431; formed C-Cl in COc1cccc(C=CC(O)Cl)c1 270, H-H in hydrogen ([H][H]) 435; ΔH 751 - 705 = 46 kJ/mol

COc1cccc(C=CCS(C)(=O)=O)c1 + hydrogen sulfide (S) → CS(=O)(=O)CC=Cc1cccc(S)c1 + methanol (CO); broken C-O in COc1cccc(C=CCS(C)(=O)=O)c1 428, S-H in hydrogen sulfide (S) 380; formed C-S in CS(=O)(=O)CC=Cc1cccc(S)c1 367, O-H in methanol (CO) 438; ΔH 808 - 805 = 3 kJ/mol

COc1cccc(C=CC[N+](=O)[O-])c1 + hydrogen fluoride (F) → O=[N+]([O-])CC=Cc1cccc(F)c1 + methanol (CO); broken C-O in COc1cccc(C=CC[N+](=O)[O-])c1 428, F-H in hydrogen fluoride (F) 570; formed C-F in O=[N+]([O-])CC=Cc1cccc(F)c1 529, O-H in methanol (CO) 438; ΔH 998 - 967 = 31 kJ/mol